## Reaction enthalpies from bond strengths, computed (isolated molecules, 298.15 K, bond dissociation enthalpies in kJ/mol, machine-learned potential, ±1.9 kJ/mol)

O=CN1CCC(Cl)C1 + OO → O=CN1CCC(O)(Cl)C1 + O
Broken: C-H in O=CN1CCC(Cl)C1 406.8, O-O in OO 209.5
Formed: C-O in O=CN1CCC(O)(Cl)C1 404.1, H-O in O 496.4
ΔH = 616.3 - 900.5 = -284.2 kJ/mol

CCC=NCF + [H][H] → F + CCC=NC
Broken: F-C in CCC=NCF 441.3, H-H in [H][H] 435.4
Formed: F-H in F 570.3, C-H in CCC=NC 372.4
ΔH = 876.7 - 942.7 = -66.0 kJ/mol